Calculated conformers (gas phase, atoms numbered as in the SMILES, hydrogens last, ±0.1 kcal/mol)

C[C@H]1C[C@@H]2NCC[C@@]2(CS(N)(=O)=O)O1:

conformer,shape,ΔE (kcal/mol)
1,C7-C8-C9-S10 82°; C8-C9-S10-N11 72°; C9-S10-N11-H29 150°,0.00
2,C7-C8-C9-S10 78°; C8-C9-S10-N11 64°; C9-S10-N11-H29 -51°; hydrogen bond N11-H···O14 2.17 Å,0.21
3,C7-C8-C9-S10 100°; C8-C9-S10-N11 -38°; C9-S10-N11-H29 87°,0.77
4,C7-C8-C9-S10 -53°; C8-C9-S10-N11 -73°; C9-S10-N11-H29 78°; hydrogen bond N11-H···N5 2.07 Å,0.99
5,C7-C8-C9-S10 101°; C8-C9-S10-N11 -37°; C9-S10-N11-H29 86°,1.75

C[C@H]1C[C@H]2O[C@H](O)O[C@]2([C@@H](O)[C@H]2[C@@H]3CN[C@H](CCO)S[C@@H]32)C1:

conformer,shape,ΔE (kcal/mol)
1,O5-C6-O7-H31 -76°; O8-C9-C10-O11 -177°; C9-C10-O11-H33 159°; C9-C10-C12-C13 94°; N15-C16-C17-C18 70°,0.00
2,O5-C6-O7-H31 -75°; O8-C9-C10-O11 -177°; C9-C10-O11-H33 159°; C9-C10-C12-C13 92°; N15-C16-C17-C18 64°,0.75
3,O5-C6-O7-H31 -76°; O8-C9-C10-O11 -178°; C9-C10-O11-H33 162°; C9-C10-C12-C13 93°; N15-C16-C17-C18 -45°; hydrogen bond O19-H···N15 2.02 Å,2.04
4,O5-C6-O7-H31 -75°; O8-C9-C10-O11 -61°; C9-C10-O11-H33 47°; C9-C10-C12-C13 -168°; N15-C16-C17-C18 164°; hydrogen bond O11-H···O8 2.24 Å,2.62
5,O5-C6-O7-H31 -83°; O8-C9-C10-O11 55°; C9-C10-O11-H33 41°; C9-C10-C12-C13 -176°; N15-C16-C17-C18 -58°; hydrogen bond O11-H···O5 1.99 Å,2.91

C[C@H]1C[C@H]2O[C@H](O)O[C@@]2([C@@H](O)[C@@H]2[C@H]3CN[C@H](CCO)S[C@H]32)C1:

conformer,shape,ΔE (kcal/mol)
1,O5-C6-O7-H31 -66°; O8-C9-C10-O11 -61°; C9-C10-O11-H33 -55°; C9-C10-C12-C13 171°; N15-C16-C17-C18 65°; hydrogen bond O7-H···O11 2.01 Å; hydrogen bond O19-H···N15 2.03 Å,0.00
2,O5-C6-O7-H31 56°; O8-C9-C10-O11 64°; C9-C10-O11-H33 -54°; C9-C10-C12-C13 165°; N15-C16-C17-C18 65°; hydrogen bond O19-H···N15 2.02 Å,0.17
3,O5-C6-O7-H31 45°; O8-C9-C10-O11 -64°; C9-C10-O11-H33 41°; C9-C10-C12-C13 170°; N15-C16-C17-C18 67°; hydrogen bond O11-H···O7 1.99 Å,1.90
4,O5-C6-O7-H31 56°; O8-C9-C10-O11 64°; C9-C10-O11-H33 -54°; C9-C10-C12-C13 166°; N15-C16-C17-C18 69°,2.47
5,O5-C6-O7-H31 56°; O8-C9-C10-O11 64°; C9-C10-O11-H33 -54°; C9-C10-C12-C13 165°; N15-C16-C17-C18 173°,3.31